Bond lengths and angles, computed (gas phase, atoms numbered as in the SMILES, hydrogens last)

Cc1ncc(C[C@@H](O)Cl)c(NN)c1O

| bond | length (Å) |
| --- | --- |
| C1-C2 | 1.500 |
| C2:N3 | 1.335 |
| N3:C4 | 1.333 |
| C4:C5 | 1.391 |
| C5-C6 | 1.503 |
| C6-C7 | 1.525 |
| C7-O8 | 1.366 |
| C7-Cl9 | 1.833 |
| C5:C10 | 1.397 |
| C10-N11 | 1.410 |
| N11-N12 | 1.432 |
| C10:C13 | 1.394 |
| C13-O14 | 1.372 |
| C13:C2 | 1.392 |

| angle | value (degrees) |
| --- | --- |
| C1-C2-N3 | 118.0 |
| C1-C2-C13 | 120.5 |
| N3-C2-C13 | 121.4 |
| C2-N3-C4 | 117.9 |
| N3-C4-C5 | 125.0 |
| C4-C5-C6 | 120.0 |
| C4-C5-C10 | 117.2 |
| C6-C5-C10 | 122.7 |
| C5-C6-C7 | 112.4 |
| C6-C7-O8 | 114.4 |
| C6-C7-Cl9 | 106.6 |
| O8-C7-Cl9 | 111.2 |
| C5-C10-N11 | 123.2 |
| C5-C10-C13 | 117.8 |

CC(C)c1cc([C@@H]2CO2)[nH]n1

| bond | length (Å) |
| --- | --- |
| C1-C2 | 1.526 |
| C2-C3 | 1.528 |
| C2-C4 | 1.497 |
| C4:C5 | 1.416 |
| C5:C6 | 1.377 |
| C6-C7 | 1.472 |
| C7-C8 | 1.466 |
| C8-O9 | 1.431 |
| C6:N10 | 1.349 |
| N10:N11 | 1.347 |
| N11:C4 | 1.330 |
| O9-C7 | 1.431 |

| angle | value (degrees) |
| --- | --- |
| C1-C2-C3 | 110.7 |
| C1-C2-C4 | 111.3 |
| C3-C2-C4 | 110.7 |
| C2-C4-C5 | 128.3 |
| C2-C4-N11 | 120.5 |
| C5-C4-N11 | 111.1 |
| C4-C5-C6 | 104.8 |
| C5-C6-C7 | 132.7 |
| C5-C6-N10 | 106.3 |
| C7-C6-N10 | 120.9 |
| C6-C7-C8 | 121.0 |
| C6-C7-O9 | 114.7 |
| C8-C7-O9 | 59.2 |
| C7-C8-O9 | 59.2 |

O=C(Nc1[nH]ccc1[N+](=O)[O-])c1nccnn1

| bond | length (Å) |
| --- | --- |
| O1=C2 | 1.218 |
| C2-N3 | 1.357 |
| N3-C4 | 1.377 |
| C4:N5 | 1.351 |
| N5:C6 | 1.380 |
| C6:C7 | 1.365 |
| C7:C8 | 1.420 |
| C8-N9 | 1.415 |
| N9=O10 | 1.222 |
| N9-O11 | 1.238 |
| C2-C12 | 1.510 |
| C12:N13 | 1.337 |
| N13:C14 | 1.321 |
| C14:C15 | 1.397 |
| C15:N16 | 1.326 |
| N16:N17 | 1.330 |
| C8:C4 | 1.386 |
| N17:C12 | 1.329 |

| angle | value (degrees) |
| --- | --- |
| O1-C2-N3 | 124.6 |
| O1-C2-C12 | 121.9 |
| N3-C2-C12 | 113.5 |
| C2-N3-C4 | 123.8 |
| N3-C4-N5 | 123.6 |
| N3-C4-C8 | 129.3 |
| N5-C4-C8 | 107.1 |
| C4-N5-C6 | 109.8 |
| N5-C6-C7 | 108.6 |
| C6-C7-C8 | 106.1 |
| C7-C8-N9 | 126.9 |
| C7-C8-C4 | 108.3 |
| N9-C8-C4 | 124.8 |
| C8-N9-O10 | 118.2 |

Sc1cccc(NCBr)c1

| bond | length (Å) |
| --- | --- |
| S1-C2 | 1.763 |
| C2:C3 | 1.392 |
| C3:C4 | 1.390 |
| C4:C5 | 1.385 |
| C5:C6 | 1.397 |
| C6-N7 | 1.400 |
| N7-C8 | 1.393 |
| C8-Br9 | 2.020 |
| C6:C10 | 1.393 |
| C10:C2 | 1.395 |

| angle | value (degrees) |
| --- | --- |
| S1-C2-C3 | 117.6 |
| S1-C2-C10 | 121.9 |
| C3-C2-C10 | 120.5 |
| C2-C3-C4 | 119.2 |
| C3-C4-C5 | 120.9 |
| C4-C5-C6 | 119.8 |
| C5-C6-N7 | 118.4 |
| C5-C6-C10 | 119.8 |
| N7-C6-C10 | 121.8 |
| C6-N7-C8 | 122.7 |
| N7-C8-Br9 | 115.1 |
| C6-C10-C2 | 119.8 |

c1cncc(OCc2cccc3c2SC[C@@H]2CSCC[C@@H]32)c1

| bond | length (Å) |
| --- | --- |
| C1:C2 | 1.385 |
| C2:N3 | 1.339 |
| N3:C4 | 1.327 |
| C4:C5 | 1.398 |
| C5-O6 | 1.361 |
| O6-C7 | 1.416 |
| C7-C8 | 1.511 |
| C8:C9 | 1.385 |
| C9:C10 | 1.389 |
| C10:C11 | 1.384 |
| C11:C12 | 1.400 |
| C12:C13 | 1.403 |
| C13-S14 | 1.766 |
| S14-C15 | 1.796 |
| C15-C16 | 1.518 |
| C16-C17 | 1.526 |
| C17-S18 | 1.803 |
| S18-C19 | 1.804 |
| C19-C20 | 1.521 |
| C20-C21 | 1.537 |
| C5:C22 | 1.388 |
| C22:C1 | 1.392 |
| C13:C8 | 1.408 |
| C21-C16 | 1.531 |
| C21-C12 | 1.525 |

| angle | value (degrees) |
| --- | --- |
| C2-C1-C22 | 119.6 |
| C1-C2-N3 | 123.0 |
| C2-N3-C4 | 117.5 |
| N3-C4-C5 | 123.6 |
| C4-C5-O6 | 115.7 |
| C4-C5-C22 | 118.7 |
| O6-C5-C22 | 125.5 |
| C5-O6-C7 | 116.9 |
| O6-C7-C8 | 113.0 |
| C7-C8-C9 | 120.3 |
| C7-C8-C13 | 119.7 |
| C9-C8-C13 | 120.0 |
| C8-C9-C10 | 119.9 |
| C9-C10-C11 | 119.7 |